Calculated reaction enthalpies from bond strengths (isolated molecules, 298.15 K, bond dissociation enthalpies in kcal/mol, ±0.6 kcal/mol):

CC#Cc1cccc(-c2ccc(N)cc2)c1 + hydrogen chloride, Cl → Nc1ccc(-c2cccc(Cl)c2)cc1 + propyne, C#CC; broken C-C in CC#Cc1cccc(-c2ccc(N)cc2)c1 139.4, Cl-H in hydrogen chloride, Cl 103.0; formed C-Cl in Nc1ccc(-c2cccc(Cl)c2)cc1 97.0, C-H in propyne, C#CC 133.4; ΔH 242.4 - 230.4 = 12.0 kcal/mol